Calculated enthalpies of isomers (gas phase, 298.15 K)

**C9H17BrN2O2 (±1 kJ/mol)**

isomer: relative enthalpy (kJ/mol)
- CC(=O)N[C@H]1NCCC[C@H]1[C@H](Br)CO: 0
- CC(=O)N[C@H]1NCCC[C@H]1[C@@H](Br)CO: 0
- CC(=O)N[C@H]1NCCC[C@@H]1[C@H](Br)CO: 0
- CC(=O)N[C@H]1NCCC[C@@H]1[C@@H](Br)CO: 5

**C12H11N (±1 kJ/mol)**

- C=C(/C=C/C#CC)c1ccncc1: 0
- C=C(/C=C\C#CC)c1ccncc1: 3

**C17H17N3OS (±4 kJ/mol)**

- c1cc2ccc(Sc3n[nH]c4c3[C@H]3OCCC[C@H]3C4)cc2[nH]1: 0
- O=C(N[C@H]1CC[C@@H](/C=C/c2cccnn2)S1)c1ccccc1: 11
- c1cc2c(cc1NCc1nncc3cocc13)CCCCS2: 98

**C3H11NOSi (±1.2 kJ/mol)**

- CCCO[SiH2]N: 0
- CO[SiH2]N(C)C: 81
- CC[SiH2]OCN: 87
- N[SiH2]CCCO: 109
- CCO[SiH2]CN: 117
- CN(C)CO[SiH3]: 168
- NC[SiH2]CCO: 202
- NCC[C@H](O)[SiH3]: 237

**C16H22ClN3O2S2 (±1.4 kJ/mol)**

- CC(=O)[C@]12CC[C@@H]([C@H](CN)Oc3cc(Cl)ccc3N)[C@@]1(N)SCS2: 0
- CC(=O)[C@]12CC[C@H]([C@H](CN)Oc3cc(Cl)ccc3N)[C@@]1(N)SCS2: 10
- CC(=O)[C@]12CC[C@@H]([C@H](CN)Oc3cc(Cl)ccc3N)[C@]1(N)SCS2: 42
- CC(=O)[C@]12CC[C@H]([C@@H](CN)Oc3cc(Cl)ccc3N)[C@]1(N)SCS2: 55

**C15H31N2O2PSi (±1.3 kJ/mol)**

- C[P@](CC(C)(C)C)c1ncc(O[C@H](CCO)[Si](C)(C)C)[nH]1: 0
- C[P@](CC(C)(C)C)c1ncc(O[C@@H](CCO)[Si](C)(C)C)[nH]1: 3

**C9H11BrO (±2 kJ/mol)**

- O[C@H](Br)CCc1ccccc1: 0
- O[C@H](CBr)Cc1ccccc1: 3
- COc1ccc([C@H](C)Br)cc1: 39
- CCc1cccc(OCBr)c1: 41
- COc1cccc(CCBr)c1: 44
- C=C[C@H](Br)OC/C=C\C#CC: 307
- C=C[C@H](C#CC)OC/C=C/Br: 351
- C#CC[C@H](C=C)OC/C=C/Br: 353

**C16H18O (±3 kJ/mol)**

- OCC[C@H](Cc1ccccc1)c1ccccc1: 0
- CC(C)[C@H](Oc1ccccc1)c1ccccc1: 8
- COC[C@H](Cc1ccccc1)c1ccccc1: 40
- C=C/C=C(\Cc1ccccc1)C(=O)C1CCC1: 162
- C=C/C=C(/C(=O)Cc1ccccc1)C1CCC1: 173